**Bond dissociation enthalpies, computed (isolated molecules, 298.15 K, ±0.02 eV)**

COc1ccc(C2CCCC2=O)cc1:

bond: radicals formed; bond dissociation enthalpy (eV)
C-H: COc1[c]cc(C2CCCC2=O)cc1 + [H]; 4.882
C-H: COc1c[c]c(C2CCCC2=O)cc1 + [H]; 4.840
C-O: C[O] + O=C1CCCC1c1cc[c]cc1; 4.421
C-H: COc1ccc(C2C[CH]CC2=O)cc1 + [H]; 4.280
C-H: COc1ccc(C2[CH]CCC2=O)cc1 + [H]; 4.267
C-H: [CH2]Oc1ccc(C2CCCC2=O)cc1 + [H]; 4.230
C-C: COc1cc[c]cc1 + O=C1[CH]CCC1; 4.094
C-H: COc1ccc(C2CC[CH]C2=O)cc1 + [H]; 3.968
C-H: COc1ccc([C]2CCCC2=O)cc1 + [H]; 3.388
C-O: [CH3] + [O]c1ccc(C2CCCC2=O)cc1; 2.776

CP(C)C1CCC(C(N)=O)C1=O:

N-H: CP(C)C1CCC(C([NH])=O)C1=O + [H]; 4.954
C-N: CP(C)C1CCC([C]=O)C1=O + [NH2]; 4.490
C-H: CP(C)C1C[CH]C(C(N)=O)C1=O + [H]; 4.279
C-H: [CH2]P(C)C1CCC(C(N)=O)C1=O + [H]; 4.277
C-H: CP(C)C1[CH]CC(C(N)=O)C1=O + [H]; 4.199
C-H: CP(C)C1CC[C](C(N)=O)C1=O + [H]; 3.774
C-H: CP(C)[C]1CCC(C(N)=O)C1=O + [H]; 3.698
C-C: CP(C)C1CC[CH]C1=O + N[C]=O; 3.545
C-P: [CH3] + C[P]C1CCC(C(N)=O)C1=O; 3.210
C-P: C[P]C + NC(=O)C1CC[CH]C1=O; 2.839